## Bond strengths, computed (isolated molecules, 298.15 K, ±0.5 kcal/mol)

### CCc1ccccc1N(C)C

bond,radicals formed,bond dissociation enthalpy (kcal/mol)
C-C,[CH3] + [CH2]c1ccccc1N(C)C,76.1
C-C,[CH2]C + CN(C)c1[c]cccc1,98.6
C-N,CCc1[c]cccc1 + C[N]C,92.1
C-N,CCc1ccccc1[N]C + [CH3],66.7
C-H,[CH2]Cc1ccccc1N(C)C + [H],101.1
C-H,C[CH]c1ccccc1N(C)C + [H],86.5
C-H,CCc1[c]cccc1N(C)C + [H],111.6
C-H,CCc1c[c]ccc1N(C)C + [H],112.9
C-H,CCc1cc[c]cc1N(C)C + [H],112.3
C-H,CCc1ccc[c]c1N(C)C + [H],111.8
C-H,[CH2]N(C)c1ccccc1CC + [H],91.5

### C=CCOC(C=C)P(C)C

bond,radicals formed,bond dissociation enthalpy (kcal/mol)
C-C,[CH]=C + [CH2]OC(C=C)P(C)C,97.5
C-O,[CH2]C=C + C=CC([O])P(C)C,61.2
C-O,C=CC[O] + C=C[CH]P(C)C,70.1
C-C,C=CCO[CH]P(C)C + [CH]=C,94.0
C-P,C=C[CH]OCC=C + C[P]C,54.2
C-P,C=CCOC(C=C)[P]C + [CH3],75.6
C-H,[CH]=CCOC(C=C)P(C)C + [H],111.9
C-H,C=[C]COC(C=C)P(C)C + [H],109.4
C-H,C=C[CH]OC(C=C)P(C)C + [H],80.3
C-H,C=CCO[C](C=C)P(C)C + [H],82.7
C-H,C=[C]C(OCC=C)P(C)C + [H],109.0
C-H,[CH]=CC(OCC=C)P(C)C + [H],111.8
C-H,[CH2]P(C)C(C=C)OCC=C + [H],98.8

### CCc1nc(C(C)(C)C)cs1

bond,radicals formed,bond dissociation enthalpy (kcal/mol)
C-C,[CH3] + [CH2]c1nc(C(C)(C)C)cs1,76.9
C-C,[CH2]C + CC(C)(C)c1cs[c]n1,103.0
C-C,CCc1n[c]cs1 + C[C](C)C,103.8
C-C,CCc1nc([C](C)C)cs1 + [CH3],76.7
C-H,[CH2]Cc1nc(C(C)(C)C)cs1 + [H],102.2
C-H,C[CH]c1nc(C(C)(C)C)cs1 + [H],85.6
C-H,[CH2]C(C)(C)c1csc(CC)n1 + [H],102.8
C-H,CCc1nc(C(C)(C)C)[c]s1 + [H],117.9

### FC1CSc2nocc21

bond,radicals formed,bond dissociation enthalpy (kcal/mol)
C-F,[F] + [CH]1CSc2nocc21,99.5
C-H,F[C]1CSc2nocc21 + [H],90.3
C-H,FC1[CH]Sc2nocc21 + [H],92.2
C-H,FC1CSc2no[c]c21 + [H],118.3

### O=[N+]([O-])C1CCC([N+](=O)[O-])C1

bond,radicals formed,bond dissociation enthalpy (kcal/mol)
C-H,O=[N+]([O-])[C]1CCC([N+](=O)[O-])C1 + [H],94.1
C-H,O=[N+]([O-])C1[CH]CC([N+](=O)[O-])C1 + [H],98.8
C-H,O=[N+]([O-])C1[CH]C([N+](=O)[O-])CC1 + [H],99.2
C-N,O=[N+][O-] + O=[N+]([O-])C1C[CH]CC1,60.4

### CS(=O)(=O)CPOc1ccccc1

bond,radicals formed,bond dissociation enthalpy (kcal/mol)
C-S,[CH3] + O=[S](=O)CPOc1ccccc1,71.9
C-S,C[S](=O)=O + [CH2]POc1ccccc1,68.3
C-P,[CH2]S(C)(=O)=O + [PH]Oc1ccccc1,74.0
O-P,CS(=O)(=O)C[PH] + [O]c1ccccc1,64.9
C-O,CS(=O)(=O)CP[O] + [c]1ccccc1,74.5
C-H,[CH2]S(=O)(=O)CPOc1ccccc1 + [H],104.6
C-H,CS(=O)(=O)[CH]POc1ccccc1 + [H],98.1
P-H,CS(=O)(=O)C[P]Oc1ccccc1 + [H],76.9
C-H,CS(=O)(=O)CPOc1[c]cccc1 + [H],112.5
C-H,CS(=O)(=O)CPOc1c[c]ccc1 + [H],112.8
C-H,CS(=O)(=O)CPOc1cc[c]cc1 + [H],113.5